Distorted molecules, computed positions (Å) and forces (eV/Å, ±0.009). Atoms in the order of the SMILES, hydrogens last

CC[C@@H](O)C(=O)COC(C)=O

Energy above the relaxed shape: 0.412 eV

atom x y z Fx Fy Fz
C1 1.819 1.567 -0.792 -3.720 -1.137 1.311
C2 1.856 1.345 0.718 0.977 2.893 -0.357
C3 0.512 1.473 1.367 -1.202 -2.042 0.912
O4 -0.081 2.711 1.260 1.520 1.034 0.647
C5 -0.480 0.416 0.784 1.081 0.837 0.375
O6 -1.506 0.789 0.286 -0.659 0.027 -0.270
C7 -0.104 -1.033 0.870 0.019 -0.282 0.723
O8 -1.097 -1.853 0.332 -0.707 -0.575 -0.047
C9 -1.128 -1.885 -1.016 0.199 0.990 -0.427
C10 -2.341 -2.600 -1.522 1.459 -1.293 -0.723
O11 -0.292 -1.326 -1.689 -0.323 -0.454 0.184
H12 1.304 2.477 -1.045 -0.181 0.430 0.111
H13 1.243 0.752 -1.265 0.326 0.237 -0.003
H14 2.736 1.602 -1.189 3.483 0.027 -1.466
H15 2.358 0.452 0.993 0.245 -0.995 0.215
H16 2.476 2.183 1.156 -0.509 -0.846 -0.284
H17 0.636 1.194 2.448 -0.149 0.282 -0.591
H18 -0.906 2.632 0.818 -1.156 -0.401 -0.686
H19 0.822 -1.243 0.374 0.682 0.218 -0.264
H20 0.004 -1.322 1.921 -0.067 0.109 -0.141
H21 -2.442 -3.514 -0.930 -0.284 0.155 -0.192
H22 -2.165 -2.856 -2.590 -0.271 0.229 0.821
H23 -3.200 -1.988 -1.414 -0.759 0.554 0.152

N#CC/C(O)=C/CCl

Energy above the relaxed shape: 0.326 eV

atom x y z Fx Fy Fz
N1 -0.622 0.672 -3.180 0.252 -1.849 1.561
C2 -0.473 -0.185 -2.385 -0.423 2.868 -2.112
C3 -0.246 -1.168 -1.372 1.259 -0.977 -0.747
C4 0.022 -0.653 -0.017 0.104 3.151 1.397
O5 0.257 -1.669 0.826 -0.057 -0.683 -0.294
C6 0.036 0.700 0.307 -0.896 -2.554 -3.462
C7 0.223 1.381 1.558 0.288 2.200 1.121
Cl8 0.528 0.409 2.981 0.363 -0.827 0.862
H9 0.652 -1.744 -1.716 -0.738 0.144 0.403
H10 -1.090 -1.832 -1.372 -0.339 -0.543 0.197
H11 0.388 -1.320 1.707 0.095 0.120 0.430
H12 -0.204 1.354 -0.580 0.349 -0.590 1.215
H13 1.073 2.091 1.499 -0.468 -0.364 -0.007
H14 -0.652 1.967 1.880 0.212 -0.096 -0.566